Computed geometry and vibrations (isolated molecules, Å, at the energy minimum)

C/C=C/[C@H]1CCC[C@@H](N(C)c2cc(SC)ccc2NC(C)=O)C1, C19H28N2OS

51
C19H28N2OS
C 4.05 4.80 1.79
C 3.18 3.65 2.20
C 2.87 2.62 1.41
C 1.99 1.46 1.75
C 1.43 1.49 3.17
C 0.55 0.27 3.43
C -0.57 0.15 2.40
C -0.01 0.11 0.99
N -1.09 -0.11 0.02
C -1.80 1.10 -0.41
C -0.81 -0.98 -1.07
C 0.43 -1.07 -1.69
C 0.66 -1.95 -2.75
S 2.29 -1.95 -3.42
C 2.16 -3.17 -4.74
C -0.39 -2.73 -3.22
C -1.65 -2.66 -2.61
C -1.86 -1.81 -1.53
N -3.05 -1.75 -0.80
C -4.26 -2.31 -1.09
C -5.33 -2.05 -0.06
O -4.48 -2.96 -2.10
C 0.85 1.35 0.74
H 3.52 5.74 1.89
H 4.37 4.69 0.75
H 4.94 4.86 2.41
H 2.79 3.68 3.21
H 3.28 2.61 0.40
H 2.60 0.54 1.65
H 2.24 1.53 3.90
H 0.84 2.40 3.29
H 1.16 -0.63 3.40
H 0.12 0.33 4.44
H -1.16 -0.75 2.58
H -1.25 1.00 2.50
H 0.64 -0.77 0.92
H -2.67 0.81 -0.99
H -2.13 1.65 0.47
H -1.18 1.75 -1.03
H 1.25 -0.45 -1.34
H 1.90 -4.15 -4.35
H 1.44 -2.86 -5.49
H 3.15 -3.22 -5.19
H -0.26 -3.40 -4.04
H -2.46 -3.28 -2.95
H -2.95 -1.24 0.07
H -6.02 -1.31 -0.47
H -5.88 -2.97 0.11
H -4.94 -1.68 0.88
H 1.25 1.35 -0.28
H 0.23 2.25 0.83

Harmonic vibrations (cm^-1): 15, 24, 27, 34, 51, 56, 63, 84, 102, 118, 124, 134, 151, 160, 190, 207, 228, 228, 235, 248, 264, 273, 290, 295, 321, 338, 354, 378, 387, 414, 445, 453, 477, 492, 508, 543, 592, 607, 619, 625, 663, 701, 725, 750, 758, 781, 803, 822, 837, 852, 877, 879, 894, 900, 938, 953, 970, 973, 976, 976, 992, 997, 1008, 1021, 1054, 1057, 1068, 1070, 1090, 1107, 1113, 1126, 1131, 1143, 1149, 1167, 1193, 1206, 1234, 1247, 1258, 1272, 1288, 1295, 1302, 1313, 1322, 1337, 1338, 1348, 1353, 1359, 1367, 1381, 1385, 1404, 1405, 1414, 1420, 1438, 1458, 1476, 1477, 1487, 1490, 1490, 1492, 1496, 1496, 1500, 1502, 1504, 1511, 1526, 1558, 1624, 1645, 1724, 1747, 2977, 3001, 3015, 3016, 3023, 3026, 3031, 3040, 3044, 3055, 3074, 3076, 3078, 3083, 3086, 3092, 3115, 3117, 3125, 3134, 3134, 3147, 3155, 3158, 3193, 3213, 3246, 3570
Zero-point energy: 1157.9 kJ/mol
Entropy at 298.15 K (vibrations below 60 cm^-1 counted as 60): 701.2 J/(mol K)
Rotational constants (GHz): 0.269, 0.135, 0.097

C/C=C\[C@H]1CCC[C@@H](N(C)c2cc(SC)ccc2NC(C)=O)C1, C19H28N2OS

51
C19H28N2OS
C 4.55 -2.70 -2.82
C 4.56 -2.97 -1.35
C 3.56 -2.78 -0.48
C 2.19 -2.25 -0.77
C 1.11 -3.25 -0.32
C -0.28 -2.69 -0.55
C -0.46 -1.34 0.14
C 0.59 -0.33 -0.32
N 0.41 0.95 0.38
C 1.42 1.95 0.03
C -0.91 1.49 0.18
C -1.37 1.87 -1.06
C -2.65 2.41 -1.23
S -3.12 2.84 -2.87
C -4.78 3.49 -2.64
C -3.46 2.55 -0.10
C -3.01 2.18 1.16
C -1.73 1.64 1.31
N -1.18 1.23 2.53
C -1.76 1.22 3.77
C -0.89 0.64 4.85
O -2.89 1.62 4.00
C 1.99 -0.90 -0.09
H 5.30 -1.95 -3.08
H 3.58 -2.34 -3.18
H 4.80 -3.60 -3.38
H 5.49 -3.35 -0.95
H 3.74 -3.02 0.56
H 2.07 -2.10 -1.85
H 1.24 -4.19 -0.85
H 1.25 -3.45 0.75
H -0.45 -2.57 -1.63
H -1.04 -3.38 -0.19
H -1.46 -0.95 -0.05
H -0.35 -1.46 1.22
H 0.47 -0.18 -1.41
H 1.52 2.09 -1.05
H 1.14 2.90 0.48
H 2.39 1.66 0.43
H -0.73 1.75 -1.93
H -4.77 4.37 -1.99
H -5.45 2.73 -2.24
H -5.12 3.78 -3.63
H -4.46 2.96 -0.19
H -3.64 2.29 2.03
H -0.24 0.88 2.42
H 0.17 0.65 4.59
H -1.20 -0.39 5.03
H -1.05 1.20 5.77
H 2.14 -1.01 0.99
H 2.75 -0.22 -0.46

Harmonic vibrations (cm^-1): 15, 20, 22, 30, 40, 51, 60, 75, 100, 109, 116, 118, 134, 150, 160, 199, 218, 225, 239, 248, 258, 276, 291, 318, 349, 372, 381, 396, 409, 432, 452, 457, 484, 502, 515, 543, 582, 594, 614, 620, 632, 699, 739, 740, 750, 770, 803, 828, 843, 854, 880, 891, 892, 925, 930, 951, 966, 974, 976, 978, 992, 1001, 1003, 1021, 1056, 1057, 1064, 1069, 1090, 1098, 1117, 1120, 1129, 1146, 1148, 1174, 1186, 1204, 1228, 1242, 1257, 1259, 1282, 1291, 1293, 1298, 1310, 1329, 1345, 1349, 1359, 1363, 1382, 1386, 1391, 1403, 1406, 1417, 1431, 1447, 1456, 1476, 1476, 1485, 1489, 1493, 1493, 1495, 1496, 1500, 1502, 1502, 1508, 1518, 1558, 1628, 1644, 1715, 1746, 2917, 2976, 3010, 3012, 3017, 3024, 3034, 3041, 3045, 3053, 3076, 3081, 3087, 3090, 3091, 3099, 3120, 3130, 3134, 3135, 3140, 3148, 3155, 3159, 3168, 3210, 3248, 3553
Zero-point energy: 1157.2 kJ/mol
Entropy at 298.15 K (vibrations below 60 cm^-1 counted as 60): 705.0 J/(mol K)
Rotational constants (GHz): 0.282, 0.135, 0.102